Relaxed molecules, computed positions (bohr). Atoms in the order of the SMILES, hydrogens last

CC(C)(C)C/C=C/CP(=O)(O)O

Double bonds: C6=C7, P9=O10

Angles: C1–C2–C3 109°, C1–C2–C4 109°, C1–C2–C5 108°, C3–C2–C4 110°, C3–C2–C5 111°, C4–C2–C5 110°, C2–C5–C6 114°, C5–C6–C7 124°, C6–C7–C8 123°, C7–C8–P9 110°, C8–P9–O10 118°, C8–P9–O11 102°, C8–P9–O12 103°, O10–P9–O11 115°, O10–P9–O12 113°, O11–P9–O12 104°

C6=C7 E: C5 and C8 on opposite sides

29
CC(C)(C)C/C=C/CP(=O)(O)O
C -2.597 5.147 2.866
C -1.619 3.213 0.962
C -1.723 4.353 -1.686
C -3.268 0.848 1.059
C 1.127 2.554 1.685
C 2.345 0.666 -0.025
C 2.915 -1.693 0.650
C 3.924 -3.633 -1.150
P 1.441 -5.699 -2.151
O -0.699 -4.581 -3.496
O 2.960 -7.772 -3.704
O 0.635 -7.108 0.387
H -2.551 4.382 4.781
H -1.448 6.860 2.835
H -4.542 5.673 2.436
H -1.135 2.993 -3.116
H -3.649 4.936 -2.135
H -0.508 6.015 -1.824
H -5.232 1.334 0.660
H -3.195 -0.017 2.932
H -2.661 -0.552 -0.325
H 1.140 1.825 3.617
H 2.225 4.307 1.686
H 2.716 1.244 -1.959
H 2.535 -2.320 2.565
H 4.679 -2.754 -2.852
H 5.408 -4.789 -0.305
H 1.939 -8.473 -5.034
H -1.159 -6.961 0.642

CC[C@H](O)[C@@H](O)Cc1ccc([N+](=O)[O-])cc1

Double bond: N12=O13
Aromatic bonds: C8:C9, C8:C16, C9:C10, C10:C11, C11:C15, C15:C16

Angles: C1–C2–C3 112°, C2–C3–O4 112°, C2–C3–C5 112°, O4–C3–C5 110°, C3–C5–O6 106°, C3–C5–C7 113°, O6–C5–C7 110°, C5–C7–C8 113°, C7–C8–C9 121°, C7–C8–C16 120°, C9–C8–C16 119°, C8–C9–C10 121°, C9–C10–C11 119°, C10–C11–N12 119°, C10–C11–C15 122°, N12–C11–C15 119°, C11–N12–O13 118°, C11–N12–O14 118°, O13–N12–O14 125°, C11–C15–C16 118°, C8–C16–C15 121°

C3 [C@H]: H22, O4, C5 anticlockwise seen from C2
C5 [C@@H]: H24, O6, C7 clockwise seen from C3

31
CC[C@H](O)[C@@H](O)Cc1ccc([N+](=O)[O-])cc1
C 7.222 1.026 0.471
C 5.068 1.139 2.370
C 2.560 1.791 1.124
O 2.645 4.171 -0.115
C 0.371 1.735 2.994
O 0.899 3.673 4.789
C -2.187 2.209 1.734
C -2.891 0.163 -0.099
C -2.425 0.457 -2.680
C -2.998 -1.462 -4.376
C -4.036 -3.681 -3.450
N -4.643 -5.720 -5.229
O -5.530 -7.669 -4.362
O -4.221 -5.349 -7.470
C -4.527 -4.040 -0.902
C -3.948 -2.096 0.760
H 7.441 2.834 -0.483
H 6.862 -0.406 -0.966
H 9.000 0.563 1.396
H 5.464 2.533 3.836
H 4.862 -0.684 3.320
H 2.175 0.413 -0.361
H 2.704 5.426 1.201
H 0.350 -0.115 3.925
H -0.566 3.921 5.826
H -2.102 4.033 0.783
H -3.625 2.327 3.215
H -1.595 2.197 -3.355
H -2.655 -1.266 -6.377
H -5.347 -5.794 -0.270
H -4.331 -2.337 2.754

CC(=O)OC[C@H](N)O

Double bond: C2=O3

Angles: C1–C2–O3 125°, C1–C2–O4 111°, O3–C2–O4 124°, C2–O4–C5 116°, O4–C5–C6 112°, C5–C6–N7 107°, C5–C6–O8 112°, N7–C6–O8 115°

C6 [C@H]: H14, N7, O8 anticlockwise seen from C5

17
CC(=O)OC[C@H](N)O
C -5.091 -0.807 2.015
C -2.833 0.354 0.770
O -2.898 1.688 -1.082
O -0.699 -0.243 2.002
C 1.583 0.869 1.058
C 2.816 -0.747 -0.972
N 5.019 0.612 -1.812
O 1.097 -1.437 -2.897
H -5.456 0.171 3.788
H -6.716 -0.625 0.781
H -4.720 -2.779 2.446
H 2.839 1.024 2.668
H 1.172 2.747 0.316
H 3.451 -2.526 -0.152
H 6.004 -0.451 -3.053
H 4.504 2.211 -2.725
H -0.073 -0.065 -3.152

NCCO/C=C\CC(=O)O

Double bonds: C5=C6, C8=O9

Angles: N1–C2–C3 112°, C2–C3–O4 109°, C3–O4–C5 114°, O4–C5–C6 121°, C5–C6–C7 125°, C6–C7–C8 111°, C7–C8–O9 123°, C7–C8–O10 114°, O9–C8–O10 124°

C5=C6 Z: O4 and C7 on the same side

21
NCCO/C=C\CC(=O)O
N 3.585 -2.282 -1.125
C 3.822 -1.434 1.507
C 2.075 0.748 2.091
O -0.460 -0.122 1.970
C -2.231 1.727 2.306
C -4.073 2.099 0.630
C -4.299 0.734 -1.858
C -1.739 -0.163 -2.749
O -0.097 1.275 -3.435
O -1.455 -2.660 -2.645
H 3.841 -0.798 -2.313
H 4.941 -3.570 -1.515
H 5.744 -0.824 1.967
H 3.348 -3.013 2.740
H 2.339 2.275 0.722
H 2.483 1.473 3.984
H -2.078 2.816 4.038
H -5.498 3.486 1.090
H -5.587 -0.863 -1.713
H -5.037 2.043 -3.265
H 0.377 -2.949 -2.434

CC(=O)N/C(C)=C\[Si](C)(C)C

Double bonds: C2=O3, C5=C7

Angles: C1–C2–O3 122°, C1–C2–N4 113°, O3–C2–N4 125°, C2–N4–C5 130°, N4–C5–C6 118°, N4–C5–C7 119°, C6–C5–C7 123°, C5–C7–Si8 129°, C7–Si8–C9 108°, C7–Si8–C10 111°, C7–Si8–C11 111°, C9–Si8–C10 109°, C9–Si8–C11 109°, C10–Si8–C11 108°

C5=C7 Z: N4 and Si8 on the same side

28
CC(=O)N/C(C)=C\[Si](C)(C)C
C 6.143 1.815 -2.074
C 5.364 -0.176 -0.179
O 6.893 -1.408 1.002
N 2.785 -0.381 0.079
C 1.356 -1.921 1.705
C 2.763 -3.732 3.361
C -1.183 -1.719 1.705
Si -3.233 0.412 -0.190
C -6.577 -0.278 0.683
C -2.792 -0.145 -3.661
C -2.510 3.811 0.495
H 6.097 3.664 -1.165
H 8.062 1.429 -2.680
H 4.893 1.867 -3.708
H 1.779 0.779 -1.039
H 3.914 -5.020 2.246
H 1.403 -4.802 4.466
H 4.052 -2.741 4.618
H -2.129 -2.989 3.009
H -7.056 -2.242 0.285
H -6.901 0.058 2.691
H -7.879 0.919 -0.376
H -3.156 -2.117 -4.138
H -4.095 1.025 -4.751
H -0.887 0.300 -4.311
H -3.800 5.048 -0.536
H -2.714 4.207 2.507
H -0.591 4.337 -0.045

C[S@](=O)[C@@H]1O[C@@H]1C(=O)O

Double bonds: S2=O3, C7=O8

Angles: C1–S2–O3 108°, C1–S2–C4 96°, O3–S2–C4 107°, S2–C4–O5 114°, S2–C4–C6 126°, O5–C4–C6 60°, C4–O5–C6 63°, C4–C6–O5 58°, C4–C6–C7 127°, O5–C6–C7 121°, C6–C7–O8 117°, C6–C7–O9 120°, O8–C7–O9 123°

15
C[S@](=O)[C@@H]1O[C@@H]1C(=O)O
C 1.679 -2.267 -2.455
S -1.662 -2.053 -1.909
O -2.588 0.328 -3.078
C -1.434 -1.471 1.470
O -3.119 0.376 2.350
C -0.470 0.846 2.677
C 0.795 3.060 1.388
O 2.650 3.931 2.376
O -0.165 3.967 -0.727
H 2.569 -0.468 -2.004
H 2.434 -3.784 -1.287
H 1.933 -2.720 -4.442
H -1.375 -3.232 2.523
H 0.185 0.666 4.607
H -1.427 2.824 -1.489